**Calculated binding of pairs of molecules (gas phase, best geometry found, against the relaxed molecules far apart, ±0.004 eV)**

pair	energy gained on contact (eV)	closest contact
C with ClC(Cl)Cl	0.069	H···H 2.51 Å
CBC with Oc1ccccc1	0.257	B···O 1.95 Å

10
C and ClC(Cl)Cl, energy gained on contact 0.069 eV
C -1.376 0.080 1.194
H -0.735 -0.798 1.179
H -1.972 0.118 0.286
H -2.040 0.023 2.051
H -0.765 0.976 1.271
Cl 2.052 1.293 -0.391
C 1.268 -0.071 -1.179
Cl 1.823 -1.594 -0.493
Cl 1.539 -0.032 -2.917
H 0.205 0.007 -1.001

23
CBC and Oc1ccccc1, energy gained on contact 0.257 eV
C -2.217 -1.272 1.021
B -0.799 -1.916 0.755
C -0.330 -2.160 -0.738
H -2.320 -0.851 2.022
H -2.963 -2.068 0.942
H -2.496 -0.511 0.289
H -0.381 -2.676 1.591
H -0.920 -2.992 -1.135
H 0.717 -2.452 -0.842
H -0.514 -1.306 -1.393
O 0.418 -0.507 1.331
C 0.694 0.554 0.484
C 1.886 0.620 -0.220
C 2.117 1.706 -1.058
C 1.158 2.703 -1.193
C -0.034 2.615 -0.480
C -0.273 1.541 0.367
H 1.221 -1.015 1.480
H 2.621 -0.169 -0.124
H 3.046 1.766 -1.606
H 1.338 3.543 -1.847
H -0.781 3.389 -0.578
H -1.188 1.458 0.933